Computed positions (Å), a relaxed molecule. Atoms in no particular order

atom x y z
H1 -0.479 -0.967 -1.634
C2 0.421 -3.734 0.107
H3 -3.323 2.291 -0.117
C4 -1.263 2.920 0.055
H5 1.980 -3.806 1.582
H6 -1.065 -3.354 -1.397
C7 -0.268 -2.934 -0.800
C8 1.513 0.359 -0.362
C9 -2.701 2.911 0.518
O10 2.839 0.532 -0.596
H11 1.242 2.408 -0.527
O12 -1.338 0.567 0.408
C13 1.790 -1.853 0.721
H14 2.580 -1.425 1.324
H15 -1.186 3.320 -0.958
C16 0.061 -1.594 -0.941
H17 -0.661 3.575 0.689
C18 0.748 1.468 -0.317
H19 -2.789 2.563 1.541
C20 1.092 -1.045 -0.180
C21 -0.664 1.526 0.075
Cl22 -3.375 4.568 0.464
H23 3.238 -0.330 -0.742
C24 1.448 -3.192 0.869
H25 0.156 -4.776 0.218

Bonds of each atom but hydrogen, with their lengths:
C2: C7 1.392, C24 1.389, H25 1.081
C4: C9 1.511, H15 1.092, H17 1.092, C21 1.517
C7: C2 1.392, H6 1.081, C16 1.387
C8: O10 1.358, C18 1.348, C20 1.477
C9: H3 1.084, C4 1.511, H19 1.084, Cl22 1.790
O10: C8 1.358, H23 0.961
O12: C21 1.219
C13: H14 1.082, C20 1.397, C24 1.390
C16: H1 1.079, C7 1.387, C20 1.394
C18: C8 1.348, H11 1.082, C21 1.467
C20: C8 1.477, C13 1.397, C16 1.394
C21: C4 1.517, O12 1.219, C18 1.467
Cl22: C9 1.790
C24: C2 1.389, H5 1.081, C13 1.390

Double bonds: C8=C18, O12=C21
Aromatic bonds: C2:C7, C2:C24, C7:C16, C13:C20, C13:C24, C16:C20

SMILES: O=C(/C=C(/O)c1ccccc1)CCCl

Atoms in the order of the SMILES: O12, C21, C18, C8, O10, C20, C13, C24, C2, C7, C16, C4, C9, Cl22